**Bonds broken and formed, calculated (isolated molecules, 298.15 K, bond dissociation enthalpies in kcal/mol, from a machine-learned potential, ±0.5 kcal/mol)**

CN(C)C(C)(C)CS + ammonia, N → CC(C)(N)CS + dimethylamine, CNC; broken C-N in CN(C)C(C)(C)CS 73.5, N-H in ammonia, N 107.2; formed C-N in CC(C)(N)CS 84.9, N-H in dimethylamine, CNC 93.8; ΔH 180.7 - 178.7 = 2.0 kcal/mol

O=CCNCS + methane, C → acetaldehyde, CC=O + CNCS; broken C-C in O=CCNCS 75.6, C-H in methane, C 104.7; formed C-C in acetaldehyde, CC=O 84.4, C-H in CNCS 92.8; ΔH 180.3 - 177.2 = 3.1 kcal/mol